Calculated bonds broken and formed (gas phase, 298.15 K, bond dissociation enthalpies in kcal/mol, machine-learned potential, ±0.5 kcal/mol)

C#CCCCCS + BrBr → C#CCBr + SCCCBr: ΔH -3.8 kcal/mol
  broken: C-C in C#CCCCCS 78.6, Br-Br in BrBr 46.0
  formed: C-Br in C#CCBr 56.5, C-Br in SCCCBr 71.9

[C-]#[N+]Cc1ccc([N+](=O)[O-])cc1 + ClCl → Cl + [C-]#[N+]C(Cl)c1ccc([N+](=O)[O-])cc1: ΔH -24.1 kcal/mol
  broken: H-C in [C-]#[N+]Cc1ccc([N+](=O)[O-])cc1 82.5, Cl-Cl in ClCl 57.8
  formed: H-Cl in Cl 103.0, C-Cl in [C-]#[N+]C(Cl)c1ccc([N+](=O)[O-])cc1 61.4